# Calculated tautomeric equilibria (gas phase, 298.15 K, from a machine-learned potential, ±2 kJ/mol)

tautomer A: tautomer B; ΔH (A to B) (kJ/mol); ΔG (A to B) (kJ/mol)
CC(=O)c1cccc(C(=O)CN)c1: C=C(O)c1cccc(C(O)C=N)c1; 87.8; 92.7
CC(=O)c1cccc(C(=O)CN)c1: CC(=O)c1cccc(C(O)=CN)c1; 26.5; 28.7
CC(=O)c1cccc(C(=O)CN)c1: C=C(O)c1cccc(C(=O)CN)c1; 51.3; 52.3
CC(=O)c1cccc(C(=O)CN)c1: C=C(O)c1cccc(C(O)=CN)c1; 79.5; 83.4